## Calculated conformers (gas phase, atoms numbered as in the SMILES, hydrogens last, ±0.1 kcal/mol)

### CC[C@@]12S[C@H](S)NC[C@@H]1CC[C@@H]2Cc1ccc(S)cc1SC

{"conformer": "1", "shape": "C1-C2-C3-S4 -60°; S4-C5-S6-H29 -62°; C11-C12-C13-C14 175°; C12-C13-C14-C15 106°; C16-C17-S18-H43 6°; C2 on C3 axial; C12 on C3 equatorial; S6 on C5 equatorial; C10 on C9 axial", "relative_energy_kcal_per_mol": 0.00}
{"conformer": "2", "shape": "C1-C2-C3-S4 177°; S4-C5-S6-H29 156°; C11-C12-C13-C14 66°; C12-C13-C14-C15 -94°; C16-C17-S18-H43 176°", "relative_energy_kcal_per_mol": 0.65}
{"conformer": "3", "shape": "C1-C2-C3-S4 -58°; S4-C5-S6-H29 157°; C11-C12-C13-C14 66°; C12-C13-C14-C15 -99°; C16-C17-S18-H43 -178°", "relative_energy_kcal_per_mol": 1.21}
{"conformer": "4", "shape": "C1-C2-C3-S4 172°; S4-C5-S6-H29 42°; C11-C12-C13-C14 173°; C12-C13-C14-C15 106°; C16-C17-S18-H43 -3°", "relative_energy_kcal_per_mol": 1.38}
{"conformer": "5", "shape": "C1-C2-C3-S4 65°; S4-C5-S6-H29 -50°; C11-C12-C13-C14 64°; C12-C13-C14-C15 74°; C16-C17-S18-H43 1°", "relative_energy_kcal_per_mol": 2.32}

### CC(=O)Oc1cccc(/C=C/CCl)c1

{"conformer": "1", "shape": "C1-C2-O4-C5 -178°; C2-O4-C5-C6 -129°; C8-C9-C10-C11 161°; C10-C11-C12-Cl13 -117°", "relative_energy_kcal_per_mol": 0.00}
{"conformer": "2", "shape": "C1-C2-O4-C5 179°; C2-O4-C5-C6 59°; C8-C9-C10-C11 167°; C10-C11-C12-Cl13 -117°", "relative_energy_kcal_per_mol": 0.17}
{"conformer": "3", "shape": "C1-C2-O4-C5 -180°; C2-O4-C5-C6 -126°; C8-C9-C10-C11 -12°; C10-C11-C12-Cl13 117°", "relative_energy_kcal_per_mol": 0.19}
{"conformer": "4", "shape": "C1-C2-O4-C5 179°; C2-O4-C5-C6 120°; C8-C9-C10-C11 -13°; C10-C11-C12-Cl13 -116°", "relative_energy_kcal_per_mol": 0.20}
{"conformer": "5", "shape": "C1-C2-O4-C5 -178°; C2-O4-C5-C6 66°; C8-C9-C10-C11 6°; C10-C11-C12-Cl13 -118°", "relative_energy_kcal_per_mol": 0.31}

### CC(=O)Oc1cccc(/C=C\CCl)c1

{"conformer": "1", "shape": "C1-C2-O4-C5 178°; C2-O4-C5-C6 124°; C8-C9-C10-C11 -143°; C10-C11-C12-Cl13 -104°", "relative_energy_kcal_per_mol": 0.00}
{"conformer": "2", "shape": "C1-C2-O4-C5 -179°; C2-O4-C5-C6 129°; C8-C9-C10-C11 -138°; C10-C11-C12-Cl13 130°", "relative_energy_kcal_per_mol": 1.02}
{"conformer": "3", "shape": "C1-C2-O4-C5 -180°; C2-O4-C5-C6 66°; C8-C9-C10-C11 -41°; C10-C11-C12-Cl13 104°", "relative_energy_kcal_per_mol": 1.10}
{"conformer": "4", "shape": "C1-C2-O4-C5 -178°; C2-O4-C5-C6 -128°; C8-C9-C10-C11 -42°; C10-C11-C12-Cl13 105°", "relative_energy_kcal_per_mol": 1.12}

### N#Cc1ccc([C@@H]2COCO2)cc1

{"conformer": "1", "shape": "C5-C6-C7-C8 85°", "relative_energy_kcal_per_mol": 0.00}
{"conformer": "2", "shape": "C5-C6-C7-C8 84°", "relative_energy_kcal_per_mol": 0.01}
{"conformer": "3", "shape": "C5-C6-C7-C8 31°", "relative_energy_kcal_per_mol": 1.37}

### CC(=O)Nc1ccc(N(C)C)cn1

{"conformer": "1", "shape": "C1-C2-N4-C5 178°; C2-N4-C5-C6 2°; C7-C8-N9-C10 -161°", "relative_energy_kcal_per_mol": 0.00}
{"conformer": "2", "shape": "C1-C2-N4-C5 0°; C2-N4-C5-C6 -180°; C7-C8-N9-C10 -23°", "relative_energy_kcal_per_mol": 4.07}
{"conformer": "3", "shape": "C1-C2-N4-C5 0°; C2-N4-C5-C6 -1°; C7-C8-N9-C10 22°", "relative_energy_kcal_per_mol": 4.94}

### CN(C)[C@@]1(/N=C/c2ccnnc2)C[C@@H](N)C[C@H](C(C)(C)C)C1

{"conformer": "1", "shape": "C1-N2-C4-N5 64°; N2-C4-N5-C6 -180°; N5-C6-C7-C8 -177°; C13-C14-N15-H36 62°; C16-C17-C18-C19 -68°; N2 on C4 axial; N5 on C4 equatorial; N15 on C14 axial; C18 on C17 equatorial; hydrogen bond N15-H···N2 2.22 Å", "relative_energy_kcal_per_mol": 0.00}
{"conformer": "2", "shape": "C1-N2-C4-N5 66°; N2-C4-N5-C6 125°; N5-C6-C7-C8 -1°; C13-C14-N15-H36 -73°; C16-C17-C18-C19 52°; N2 on C4 axial; N5 on C4 equatorial; N15 on C14 axial; C18 on C17 equatorial; hydrogen bond N15-H···N2 2.19 Å", "relative_energy_kcal_per_mol": 0.54}
{"conformer": "3", "shape": "C1-N2-C4-N5 -58°; N2-C4-N5-C6 175°; N5-C6-C7-C8 179°; C13-C14-N15-H36 46°; C16-C17-C18-C19 52°; N2 on C4 axial; N5 on C4 equatorial; N15 on C14 axial; C18 on C17 equatorial; hydrogen bond N15-H···N2 2.20 Å", "relative_energy_kcal_per_mol": 0.80}
{"conformer": "4", "shape": "C1-N2-C4-N5 -70°; N2-C4-N5-C6 -26°; N5-C6-C7-C8 177°; C13-C14-N15-H36 -60°; C16-C17-C18-C19 -72°", "relative_energy_kcal_per_mol": 3.80}